**Geometry and vibrations (calculated, gas phase, Å, at the energy minimum)**

NN1CC[C@H](Br)CC1=O, C5H9BrN2O

Harmonic vibrations (cm^-1): 59, 78, 97, 194, 228, 294, 323, 362, 428, 491, 535, 569, 626, 717, 749, 893, 918, 954, 991, 1025, 1056, 1117, 1134, 1184, 1203, 1255, 1286, 1310, 1334, 1345, 1366, 1384, 1394, 1457, 1473, 1483, 1534, 1701, 1727, 3033, 3039, 3047, 3106, 3113, 3126, 3136, 3461, 3530
Zero-point energy: 92.7 kcal/mol
Entropy at 298.15 K (vibrations below 60 cm^-1 counted as 60): 403.0 J/(mol K)
Rotational constants (GHz): 1.923, 0.766, 0.708

18
NN1CC[C@H](Br)CC1=O C5H9BrN2O
N 0.8865 0.6307 -2.2826
N 0.2436 0.3775 -1.0511
C 0.9301 0.9714 0.0869
C 0.1309 0.8141 1.3646
C -0.3597 -0.6069 1.5421
Br 1.1643 -1.8285 1.7216
C -1.2065 -1.0193 0.3578
C -0.6055 -0.6876 -0.9924
O -0.9213 -1.3105 -1.9930
H 1.0225 -0.2724 -2.7285
H 0.2194 1.1129 -2.8748
H 1.0804 2.0258 -0.1356
H 1.9145 0.5110 0.1929
H 0.7410 1.1262 2.2103
H -0.7528 1.4576 1.3301
H -0.9017 -0.7313 2.4742
H -1.4253 -2.0834 0.3601
H -2.1605 -0.4872 0.4175

NN1CC[C@H](C(F)(F)F)CC1=O, C6H9F3N2O

Harmonic vibrations (cm^-1): 60, 70, 92, 116, 150, 194, 234, 266, 311, 351, 375, 432, 486, 512, 563, 574, 629, 653, 712, 740, 831, 920, 934, 972, 999, 1039, 1086, 1134, 1150, 1165, 1193, 1215, 1265, 1288, 1302, 1312, 1327, 1340, 1353, 1378, 1390, 1436, 1468, 1486, 1502, 1537, 1701, 1723, 3021, 3049, 3058, 3065, 3105, 3119, 3137, 3457, 3525
Zero-point energy: 102.2 kcal/mol
Entropy at 298.15 K (vibrations below 60 cm^-1 counted as 60): 441.3 J/(mol K)
Rotational constants (GHz): 1.955, 0.550, 0.473

21
NN1CC[C@H](C(F)(F)F)CC1=O C6H9F3N2O
N -0.0356 2.5580 -1.6790
N -0.1182 1.4597 -0.7940
C -0.7991 0.3078 -1.3654
C -1.0297 -0.7692 -0.3259
C 0.2856 -1.0806 0.3712
C 0.1486 -2.2395 1.3273
F -0.7621 -2.0012 2.2804
F -0.2308 -3.3551 0.6913
F 1.3043 -2.5098 1.9439
C 0.7848 0.1648 1.0918
C 0.7821 1.4089 0.2282
O 1.5299 2.3441 0.4664
H 0.9215 2.8950 -1.6192
H -0.5987 3.3045 -1.2851
H -1.7461 0.6569 -1.7711
H -0.2108 -0.0824 -2.2012
H -1.4347 -1.6535 -0.8150
H -1.7579 -0.4274 0.4113
H 1.0220 -1.3992 -0.3707
H 0.1458 0.3746 1.9522
H 1.7991 0.0440 1.4626

NN1CC[C@H](C2CC2)CC1=O, C8H14N2O

Harmonic vibrations (cm^-1): 68, 74, 106, 120, 150, 193, 237, 288, 360, 365, 393, 438, 489, 543, 624, 675, 729, 781, 832, 835, 897, 914, 940, 964, 991, 1006, 1040, 1050, 1076, 1082, 1133, 1136, 1154, 1175, 1194, 1202, 1225, 1260, 1278, 1297, 1306, 1328, 1336, 1368, 1376, 1391, 1442, 1464, 1474, 1480, 1493, 1520, 1536, 1698, 1715, 2996, 3016, 3032, 3038, 3090, 3096, 3116, 3140, 3141, 3146, 3227, 3240, 3451, 3519
Zero-point energy: 137.9 kcal/mol
Entropy at 298.15 K (vibrations below 60 cm^-1 counted as 60): 429.9 J/(mol K)
Rotational constants (GHz): 2.455, 0.648, 0.541

25
NN1CC[C@H](C2CC2)CC1=O C8H14N2O
N -3.5393 0.6302 -0.8220
N -2.2095 0.1709 -0.6763
C -1.2233 1.0591 -1.2753
C 0.1654 0.4560 -1.2273
C 0.4955 -0.0033 0.1845
C 1.9062 -0.5111 0.3062
C 2.5911 -0.4758 1.6409
C 3.0221 0.4634 0.5453
C -0.5141 -1.0700 0.5911
C -1.9589 -0.6966 0.3459
O -2.8695 -1.1775 1.0062
H -3.9814 0.4762 0.0810
H -4.0097 -0.0116 -1.4519
H -1.5340 1.2448 -2.3019
H -1.2426 2.0199 -0.7516
H 0.8879 1.1969 -1.5714
H 0.2229 -0.4000 -1.9054
H 0.3879 0.8562 0.8578
H 2.1371 -1.3593 -0.3279
H 2.0373 -0.0561 2.4686
H 3.2521 -1.2875 1.9012
H 2.7546 1.5054 0.6486
H 3.9736 0.2838 0.0693
H -0.4292 -1.3306 1.6441
H -0.3222 -1.9834 0.0203

NN1CC[C@H](S)CC1=O, C5H10N2OS

Harmonic vibrations (cm^-1): 85, 91, 109, 190, 218, 236, 250, 322, 363, 391, 466, 520, 617, 653, 727, 756, 871, 925, 944, 966, 995, 1039, 1098, 1129, 1148, 1185, 1246, 1272, 1296, 1299, 1326, 1335, 1361, 1374, 1386, 1461, 1476, 1492, 1535, 1699, 1720, 2692, 3019, 3034, 3041, 3052, 3100, 3111, 3131, 3455, 3524
Zero-point energy: 98.3 kcal/mol
Entropy at 298.15 K (vibrations below 60 cm^-1 counted as 60): 402.7 J/(mol K)
Rotational constants (GHz): 2.921, 0.848, 0.681

19
NN1CC[C@H](S)CC1=O C5H10N2OS
N 1.4827 -0.1785 -2.3059
N 0.6734 -0.2120 -1.1471
C 1.4342 -0.1469 0.0919
C 0.5448 -0.3599 1.3020
C -0.6467 0.5780 1.2345
S -1.6661 0.5535 2.7345
C -1.4555 0.2728 -0.0166
C -0.6269 0.1765 -1.2825
O -1.1160 0.3930 -2.3809
H 1.3950 -1.0823 -2.7582
H 1.0296 0.4738 -2.9406
H 2.2051 -0.9134 0.0422
H 1.9409 0.8209 0.1544
H 1.1221 -0.1886 2.2090
H 0.1852 -1.3918 1.3255
H -0.2855 1.6093 1.1918
H -2.0297 -0.7316 2.6358
H -2.2275 1.0172 -0.1935
H -1.9591 -0.6901 0.1037

O=C(O)[C@H]1CCN(Br)C(=O)C1, C6H8BrNO3

Harmonic vibrations (cm^-1): 31, 53, 98, 139, 170, 203, 220, 228, 330, 419, 462, 485, 539, 605, 620, 635, 680, 755, 839, 890, 926, 953, 1008, 1030, 1094, 1141, 1169, 1178, 1191, 1261, 1269, 1298, 1321, 1327, 1359, 1380, 1430, 1436, 1475, 1496, 1530, 1750, 1817, 3019, 3038, 3052, 3067, 3108, 3120, 3141, 3768
Zero-point energy: 90.9 kcal/mol
Entropy at 298.15 K (vibrations below 60 cm^-1 counted as 60): 437.0 J/(mol K)
Rotational constants (GHz): 2.262, 0.363, 0.323

19
O=C(O)[C@H]1CCN(Br)C(=O)C1 C6H8BrNO3
O 0.3703 2.3368 1.7761
C 0.9973 1.3901 1.3806
O 2.3291 1.2707 1.5492
C 0.4278 0.2138 0.6305
C -1.0874 0.2366 0.6178
C -1.6065 -1.0126 -0.0665
N -0.9893 -1.1764 -1.3820
Br -1.7186 -2.5488 -2.3897
C 0.3058 -0.8349 -1.7008
O 0.8847 -1.2698 -2.6710
C 0.9427 0.2180 -0.8096
H 2.6205 2.0655 2.0139
H 0.7862 -0.6923 1.1272
H -1.4331 1.1286 0.0950
H -1.4883 0.2770 1.6295
H -2.6821 -0.9475 -0.2149
H -1.4057 -1.8969 0.5458
H 0.7310 1.1856 -1.2716
H 2.0156 0.0563 -0.8596

O=C(O)[C@H]1CCN(C(F)(F)F)C(=O)C1, C7H8F3NO3

Harmonic vibrations (cm^-1): 28, 41, 48, 112, 138, 152, 210, 228, 252, 344, 372, 399, 428, 457, 494, 544, 587, 598, 618, 642, 662, 686, 752, 768, 845, 926, 939, 956, 1030, 1044, 1099, 1142, 1162, 1171, 1193, 1226, 1256, 1257, 1284, 1303, 1304, 1330, 1343, 1365, 1395, 1432, 1451, 1474, 1498, 1532, 1783, 1819, 3025, 3046, 3055, 3066, 3115, 3137, 3147, 3770
Zero-point energy: 100.8 kcal/mol
Entropy at 298.15 K (vibrations below 60 cm^-1 counted as 60): 467.6 J/(mol K)
Rotational constants (GHz): 1.638, 0.367, 0.328

22
O=C(O)[C@H]1CCN(C(F)(F)F)C(=O)C1 C7H8F3NO3
O 0.4293 -2.3792 2.4560
C 0.4834 -2.3682 1.2554
O 0.4963 -3.4927 0.5115
C 0.5070 -1.1359 0.3873
C -0.8578 -0.9239 -0.2614
C -0.8105 0.2706 -1.1883
N -0.3149 1.4692 -0.4921
C -0.4350 2.7055 -1.1899
F 0.6374 2.9874 -1.9340
F -1.4759 2.6443 -2.0262
F -0.6436 3.7185 -0.3677
C 0.7071 1.4022 0.4620
O 1.3884 2.3620 0.7313
C 0.8575 0.0943 1.2034
H 0.4479 -4.2321 1.1306
H 1.2435 -1.3038 -0.4022
H -1.1538 -1.7985 -0.8387
H -1.6053 -0.7606 0.5176
H -1.8069 0.4840 -1.5591
H -0.1704 0.0496 -2.0474
H 1.8770 0.0654 1.5786
H 0.1993 0.1420 2.0733